## Vibrations (calculated, isolated molecules, harmonic)

### CCO[C@H]1C[C@@H]([C@H](C[N+](=O)[O-])c2cc(C)c(N)cc2C)C[C@H]1Cl, C17H25ClN2O3

Frequencies (harmonic, cm-1): 25, 25, 35, 43, 60, 62, 69, 85, 96, 116, 118, 166, 184, 188, 191, 200, 202, 219, 246, 260, 268, 296, 303, 318, 327, 362, 377, 403, 424, 450, 470, 476, 518, 542, 568, 580, 617, 620, 634, 664, 669, 695, 738, 748, 755, 802, 827, 831, 849, 870, 874, 916, 916, 925, 959, 976, 994, 1012, 1020, 1030, 1041, 1057, 1063, 1073, 1080, 1100, 1110, 1119, 1147, 1165, 1182, 1188, 1203, 1216, 1226, 1233, 1249, 1261, 1286, 1289, 1298, 1307, 1312, 1322, 1330, 1338, 1340, 1352, 1362, 1384, 1386, 1406, 1409, 1413, 1416, 1419, 1446, 1455, 1477, 1487, 1492, 1493, 1498, 1500, 1502, 1509, 1515, 1529, 1555, 1604, 1627, 1658, 1678, 2949, 2986, 3019, 3029, 3030, 3048, 3051, 3051, 3060, 3077, 3090, 3097, 3099, 3116, 3123, 3124, 3128, 3128, 3131, 3138, 3154, 3161, 3169, 3564, 3666
Zero-point energy: 1067.7 kJ/mol
Entropy at 298.15 K (vibrations below 60 cm^-1 counted as 60): 685.8 J/(mol K)
Rotational constants (GHz): 0.408, 0.132, 0.118

### CCO[C@H]1C[C@H](C(F)(F)F)[C@](C(=O)O)(N(C(C)=O)C(C)=O)O[C@@H]1C, C14H20F3NO6

Frequencies (harmonic, cm-1): 35, 39, 46, 57, 60, 75, 80, 83, 104, 120, 134, 152, 162, 170, 180, 198, 217, 227, 242, 248, 253, 274, 280, 284, 314, 328, 352, 360, 372, 408, 412, 446, 483, 503, 507, 520, 541, 566, 581, 603, 613, 632, 641, 667, 731, 743, 798, 811, 841, 857, 879, 900, 911, 927, 978, 999, 1016, 1034, 1040, 1041, 1054, 1067, 1072, 1102, 1112, 1125, 1130, 1143, 1163, 1179, 1182, 1193, 1198, 1212, 1244, 1254, 1283, 1296, 1314, 1328, 1347, 1362, 1366, 1377, 1395, 1406, 1410, 1415, 1421, 1426, 1431, 1442, 1464, 1470, 1470, 1491, 1494, 1496, 1500, 1504, 1504, 1506, 1520, 1683, 1818, 1828, 3017, 3036, 3043, 3043, 3048, 3055, 3068, 3093, 3098, 3121, 3121, 3129, 3130, 3131, 3136, 3144, 3145, 3182, 3187, 3282
Zero-point energy: 912.0 kJ/mol
Entropy at 298.15 K (vibrations below 60 cm^-1 counted as 60): 692.8 J/(mol K)
Rotational constants (GHz): 0.375, 0.201, 0.183